**Geometry of CC(C)C[C@H](C)[C@H]1CCNC[C@H]1[C@@H](OCO)OC(F)(F)F, C14H26F3NO3, calculated (gas phase, Å, at the energy minimum)**

47
CC(C)C[C@H](C)[C@H]1CCNC[C@H]1[C@@H](OCO)OC(F)(F)F C14H26F3NO3
H -3.80 -0.15 -0.90
C 0.17 2.74 2.47
C -0.84 0.00 1.71
H -1.63 2.96 1.26
C 0.91 1.79 1.53
C 2.49 -2.09 -0.24
O -1.08 -1.42 -3.07
C -0.82 -1.18 -1.66
H 1.87 0.50 -0.29
H 1.88 -1.10 1.57
H 0.66 4.31 3.89
H 1.48 2.40 0.81
H 1.90 3.06 3.73
H -0.60 1.35 0.07
C 0.48 -0.41 -1.55
C 1.62 -1.14 -2.26
H 0.61 -2.04 0.79
H 1.65 1.24 2.12
H -3.38 -1.40 -2.10
H 2.48 -0.46 -2.30
H -3.20 -1.61 0.67
C 1.45 -1.36 0.60
C -3.13 -0.97 -1.14
H 1.34 -1.38 -3.29
C -1.26 -2.68 -3.50
H -0.35 2.15 3.23
H 2.76 -3.04 0.23
H 1.70 4.27 2.46
H -0.38 4.16 0.94
N 1.92 -2.37 -1.55
H 0.31 0.54 -2.06
H -1.36 4.28 2.40
H -0.80 -2.14 -1.15
C 1.16 3.65 3.18
F -1.82 -2.62 -4.70
F -0.13 -3.37 -3.61
C -0.87 3.58 1.72
F -2.07 -3.39 -2.70
H 3.39 -1.47 -0.31
O -3.20 -2.00 -0.21
H 2.54 -2.95 -2.09
H -1.29 -0.86 1.22
C 0.05 0.79 0.75
H -1.64 0.63 2.10
H -0.27 -0.37 2.56
C 0.97 -0.09 -0.11
O -1.85 -0.37 -1.20

Rotational constants (GHz): 0.510, 0.172, 0.147